Calculated forces (kJ/mol/nm, ±9) and positions (nm), distorted molecules. Atoms in the order of the SMILES, hydrogens last

# N/C=N\CS

Energy above the relaxed shape: 188.8 kJ/mol

atom,Fx (kJ/mol/nm),Fy (kJ/mol/nm),Fz (kJ/mol/nm),x (nm),y (nm),z (nm)
N1,-110,187,8357,-0.0804,0.0411,0.1158
C2,1769,-731,-1770,-0.0679,0.1123,0.0044
N3,-359,1285,-1373,-0.0165,0.0589,-0.1006
C4,-2913,-942,2243,0.0194,-0.0785,-0.1047
S5,-3321,-3909,2157,0.1684,-0.1165,-0.0055
H6,98,-1911,-3507,-0.0978,0.1056,0.2117
H7,-1374,1822,-2596,-0.0118,-0.0324,0.1624
H8,87,-561,9,-0.1013,0.2169,0.0035
H9,176,222,-310,0.0282,-0.1186,-0.2041
H10,3113,1216,-1130,-0.0840,-0.1418,-0.0521
H11,2832,3320,-2082,0.2494,-0.0383,-0.0486

# C=CCc1ncccc1CCO

Energy above the relaxed shape: 332.5 kJ/mol

atom,Fx (kJ/mol/nm),Fy (kJ/mol/nm),Fz (kJ/mol/nm),x (nm),y (nm),z (nm)
C1,585,-3018,186,0.2119,-0.1542,-0.1493
C2,1057,-1296,5264,0.2016,-0.1703,-0.0207
C3,4361,-4918,1695,0.1395,-0.0702,0.0874
C4,-1613,5510,-2500,0.0902,0.0405,0.0261
N5,-3186,-2779,936,0.1706,0.1568,0.0097
C6,8848,3087,1895,0.0977,0.2592,-0.0407
C7,-8751,1620,-2924,-0.0170,0.2582,-0.0940
C8,2052,-313,-836,-0.1018,0.1447,-0.0747
C9,806,1072,1259,-0.0461,0.0282,-0.0240
C10,-2293,5606,596,-0.1303,-0.0983,-0.0041
C11,4982,1640,-950,-0.2182,-0.0915,0.1299
O12,-1817,-2803,454,-0.2954,0.0247,0.1389
H13,-1118,2138,-1840,0.1631,-0.0751,-0.1891
H14,238,971,-413,0.2445,-0.2452,-0.2011
H15,-1485,1508,-1674,0.2600,-0.2562,0.0391
H16,-366,669,-853,0.2236,-0.0584,0.1607
H17,-490,-392,-500,0.0700,-0.1196,0.1546
H18,-1619,-2052,-320,0.1645,0.3588,-0.0389
H19,1663,-2345,1446,-0.0705,0.3550,-0.1459
H20,-1154,281,-374,-0.1978,0.1380,-0.1171
H21,2005,-3705,-129,-0.0675,-0.1740,-0.0158
H22,-447,-670,-466,-0.2001,-0.0876,-0.0852
H23,-2660,-1938,454,-0.2621,-0.1825,0.1197
H24,-1179,498,-77,-0.1375,-0.1045,0.2082
H25,1578,1629,-330,-0.2445,0.1001,0.1255

# OCCc1cc(F)n[nH]1

Energy above the relaxed shape: 124.2 kJ/mol

atom,Fx (kJ/mol/nm),Fy (kJ/mol/nm),Fz (kJ/mol/nm),x (nm),y (nm),z (nm)
O1,-36,-9,50,0.0091,-0.1904,0.1380
C2,34,-4,4,-0.1003,-0.0988,0.1336
C3,68,-76,17,-0.1136,-0.0508,-0.0096
C4,675,-429,251,0.0018,0.0322,-0.0548
C5,1642,226,-130,0.0064,0.1532,-0.1213
C6,2617,-1948,1069,0.1440,0.1772,-0.1349
F7,5,-212,111,0.1995,0.2825,-0.1927
N8,-4293,5449,-3011,0.2353,0.0646,-0.0733
N9,63,-2592,1477,0.1302,-0.0051,-0.0354
H10,-11,2,-17,0.0214,-0.2192,0.2286
H11,-9,-9,-6,-0.0817,-0.0139,0.2000
H12,-26,-15,6,-0.1924,-0.1483,0.1646
H13,31,2,-4,-0.2045,0.0087,-0.0188
H14,-30,4,18,-0.1251,-0.1382,-0.0741
H15,72,70,-43,-0.0755,0.2142,-0.1544
H16,-803,-458,208,0.1606,-0.0866,0.0147

# CO[P@](C)(=O)OC[SiH3]

Energy above the relaxed shape: 387.2 kJ/mol

atom,Fx (kJ/mol/nm),Fy (kJ/mol/nm),Fz (kJ/mol/nm),x (nm),y (nm),z (nm)
C1,-6221,4921,-1185,0.2045,-0.2043,-0.0310
O2,3653,-1908,1514,0.0544,-0.2008,0.0258
P3,-434,180,-5456,-0.0586,-0.1052,-0.0097
C4,5527,-1381,1956,-0.2026,-0.1547,0.0853
O5,124,431,2043,-0.0851,-0.1053,-0.1588
O6,-1977,1859,-303,0.0058,0.0326,0.0390
C7,2712,-2440,-4390,-0.0586,0.1573,-0.0253
Si8,-4234,3265,1722,0.0595,0.2942,0.0073
H9,251,1760,1142,0.2486,-0.1093,-0.0255
H10,2530,-4498,2448,0.2608,-0.2640,0.0192
H11,152,-1733,-2446,0.1779,-0.1973,-0.1301
H12,-1947,722,141,-0.2684,-0.0757,0.0754
H13,-2047,182,-177,-0.1329,-0.1496,0.1781
H14,-963,855,-447,-0.2121,-0.2641,0.0745
H15,-1076,20,973,-0.1637,0.1651,-0.0223
H16,17,356,3599,-0.0503,0.1372,-0.1577
H17,877,-361,-1767,0.0287,0.3334,0.1627
H18,583,-1499,1104,0.0061,0.4207,-0.0824
H19,2472,-728,-471,0.1883,0.2776,-0.0322